Reaction enthalpies from bond strengths, computed (isolated molecules, 298.15 K, bond dissociation enthalpies in kJ/mol, ±2 kJ/mol)

CC(C)(C)C1CCC(S)CC1 + chloromethane, CCl → methane, C + CC(C)(C)C1CCC(S)(Cl)CC1; broken H-C in CC(C)(C)C1CCC(S)CC1 390.5, C-Cl in chloromethane, CCl 349.7; formed H-C in methane, C 438.0, C-Cl in CC(C)(C)C1CCC(S)(Cl)CC1 330.1; ΔH 740.2 - 768.1 = -27.9 kJ/mol

CC(C)C1CCC(Cl)CC1 + chlorine, ClCl → ClC1CCC(Cl)CC1 + CC(C)Cl; broken C-C in CC(C)C1CCC(Cl)CC1 359.0, Cl-Cl in chlorine, ClCl 242.0; formed C-Cl in ClC1CCC(Cl)CC1 360.8, C-Cl in CC(C)Cl 356.8; ΔH 601.0 - 717.6 = -116.6 kJ/mol

CC1CCC(C)CC1 + bromine, BrBr → CC1CCC(Br)CC1 + bromomethane, CBr; broken C-C in CC1CCC(C)CC1 373.7, Br-Br in bromine, BrBr 192.5; formed C-Br in CC1CCC(Br)CC1 302.9, C-Br in bromomethane, CBr 293.5; ΔH 566.2 - 596.4 = -30.2 kJ/mol